## Conformers, calculated (isolated molecules, atoms numbered as in the SMILES, hydrogens last, machine-learned potential, ±0.4 kJ/mol)

### C[Si](C)(C)[C@H]1CC[C@@H](Br)C1=O

conformer	shape	relative energy (kJ/mol)
1	C1-Si2-C5-C6 170°	0.0
2	C1-Si2-C5-C6 179°	4.3

### C[Si](C)(C)[C@H]1CC[C@H](CC#N)C1=O

conformer	shape	relative energy (kJ/mol)
1	C1-Si2-C5-C6 171°; C7-C8-C9-C10 65°	0.0
2	C1-Si2-C5-C6 -70°; C7-C8-C9-C10 -52°	1.6
3	C1-Si2-C5-C6 -60°; C7-C8-C9-C10 -51°	5.7
4	C1-Si2-C5-C6 -180°; C7-C8-C9-C10 65°	6.1
5	C1-Si2-C5-C6 173°; C7-C8-C9-C10 166°	8.4

### C[Si](C)(C)[C@H]1CC[C@H](F)C1=O

conformer	shape	relative energy (kJ/mol)
1	C1-Si2-C5-C6 51°	0.0
2	C1-Si2-C5-C6 -60°	1.6

### C[Si](C)(C)[C@H]1CC[C@@H](F)C1=O

conformer	shape	relative energy (kJ/mol)
1	C1-Si2-C5-C6 178°	0.0
2	C1-Si2-C5-C6 51°	0.2

### C[Si](C)(C)[C@H]1CC[C@H](O)C1=O

conformer	shape	relative energy (kJ/mol)
1	C1-Si2-C5-C6 -67°; C7-C8-O9-H27 -135°; hydrogen bond O9-H···O11 2.18 Å	0.0
2	C1-Si2-C5-C6 -59°; C7-C8-O9-H27 -166°	10.2

### C[Si](C)(C)[C@H]1CC[C@@H](O)C1=O

conformer	shape	relative energy (kJ/mol)
1	C1-Si2-C5-C6 59°; C7-C8-O9-H27 144°; hydrogen bond O9-H···O11 2.24 Å	0.0
2	C1-Si2-C5-C6 168°; C7-C8-O9-H27 171°	9.4